## Bond lengths and angles, calculated (gas phase, atoms numbered as in the SMILES, hydrogens last)

### CC(=O)[C@]1(C)c2nc3nnsc3nc2C[C@H]1NO

| bond | length (Å) |
| --- | --- |
| C1-C2 | 1.505 |
| C2=O3 | 1.211 |
| C2-C4 | 1.545 |
| C4-C5 | 1.523 |
| C4-C6 | 1.511 |
| C6:N7 | 1.311 |
| N7:C8 | 1.347 |
| C8:N9 | 1.375 |
| N9:N10 | 1.273 |
| N10:S11 | 1.719 |
| S11:C12 | 1.704 |
| C12:N13 | 1.348 |
| N13:C14 | 1.314 |
| C14-C15 | 1.494 |
| C15-C16 | 1.546 |
| C16-N17 | 1.456 |
| N17-O18 | 1.442 |
| C16-C4 | 1.552 |
| C14:C6 | 1.424 |
| C12:C8 | 1.402 |

| angle | value (degrees) |
| --- | --- |
| C1-C2-O3 | 121.9 |
| C1-C2-C4 | 117.2 |
| O3-C2-C4 | 121.0 |
| C2-C4-C5 | 110.4 |
| C2-C4-C6 | 105.9 |
| C2-C4-C16 | 108.7 |
| C5-C4-C6 | 113.0 |
| C5-C4-C16 | 115.5 |
| C6-C4-C16 | 102.6 |
| C4-C6-N7 | 125.5 |
| C4-C6-C14 | 110.4 |
| N7-C6-C14 | 124.2 |
| C6-N7-C8 | 112.9 |
| N7-C8-N9 | 122.9 |

### CC(=O)[C@]1(C)c2nc3nnsc3nc2C[C@@H]1NO

| bond | length (Å) |
| --- | --- |
| C1-C2 | 1.500 |
| C2=O3 | 1.215 |
| C2-C4 | 1.535 |
| C4-C5 | 1.525 |
| C4-C6 | 1.513 |
| C6:N7 | 1.314 |
| N7:C8 | 1.343 |
| C8:N9 | 1.377 |
| N9:N10 | 1.272 |
| N10:S11 | 1.720 |
| S11:C12 | 1.704 |
| C12:N13 | 1.345 |
| N13:C14 | 1.318 |
| C14-C15 | 1.494 |
| C15-C16 | 1.538 |
| C16-N17 | 1.447 |
| N17-O18 | 1.441 |
| C16-C4 | 1.569 |
| C14:C6 | 1.421 |
| C12:C8 | 1.404 |

| angle | value (degrees) |
| --- | --- |
| C1-C2-O3 | 121.9 |
| C1-C2-C4 | 118.0 |
| O3-C2-C4 | 120.1 |
| C2-C4-C5 | 113.3 |
| C2-C4-C6 | 104.7 |
| C2-C4-C16 | 111.8 |
| C5-C4-C6 | 111.4 |
| C5-C4-C16 | 113.4 |
| C6-C4-C16 | 101.2 |
| C4-C6-N7 | 124.6 |
| C4-C6-C14 | 111.3 |
| N7-C6-C14 | 124.1 |
| C6-N7-C8 | 113.0 |
| N7-C8-N9 | 122.9 |

### CC(=O)c1cccc(C(=O)NCC(F)(F)F)c1

| bond | length (Å) |
| --- | --- |
| C1-C2 | 1.506 |
| C2=O3 | 1.214 |
| C2-C4 | 1.496 |
| C4:C5 | 1.393 |
| C5:C6 | 1.392 |
| C6:C7 | 1.386 |
| C7:C8 | 1.397 |
| C8-C9 | 1.496 |
| C9=O10 | 1.217 |
| C9-N11 | 1.366 |
| N11-C12 | 1.435 |
| C12-C13 | 1.512 |
| C13-F14 | 1.331 |
| C13-F15 | 1.335 |
| C13-F16 | 1.343 |
| C8:C17 | 1.388 |
| C17:C4 | 1.396 |

| angle | value (degrees) |
| --- | --- |
| C1-C2-O3 | 121.2 |
| C1-C2-C4 | 118.5 |
| O3-C2-C4 | 120.3 |
| C2-C4-C5 | 122.5 |
| C2-C4-C17 | 118.0 |
| C5-C4-C17 | 119.5 |
| C4-C5-C6 | 120.2 |
| C5-C6-C7 | 120.1 |
| C6-C7-C8 | 120.2 |
| C7-C8-C9 | 117.0 |
| C7-C8-C17 | 119.6 |
| C9-C8-C17 | 123.3 |
| C8-C9-O10 | 121.7 |
| C8-C9-N11 | 115.9 |

### C#CNC(=O)c1ccc(NC(=O)[C@H]2CC[C@H]([Si](C)(C)C)C2)cn1

| bond | length (Å) |
| --- | --- |
| C1#C2 | 1.203 |
| C2-N3 | 1.347 |
| N3-C4 | 1.375 |
| C4=O5 | 1.210 |
| C4-C6 | 1.496 |
| C6:C7 | 1.387 |
| C7:C8 | 1.388 |
| C8:C9 | 1.395 |
| C9-N10 | 1.396 |
| N10-C11 | 1.377 |
| C11=O12 | 1.215 |
| C11-C13 | 1.513 |
| C13-C14 | 1.541 |
| C14-C15 | 1.531 |
| C15-C16 | 1.533 |
| C16-Si17 | 1.879 |
| Si17-C18 | 1.869 |
| Si17-C19 | 1.872 |
| Si17-C20 | 1.868 |
| C16-C21 | 1.534 |
| C9:C22 | 1.401 |
| C22:N23 | 1.324 |
| N23:C6 | 1.338 |
| C21-C13 | 1.561 |

| angle | value (degrees) |
| --- | --- |
| C1-C2-N3 | 179.8 |
| C2-N3-C4 | 122.9 |
| N3-C4-O5 | 124.2 |
| N3-C4-C6 | 112.8 |
| O5-C4-C6 | 122.9 |
| C4-C6-C7 | 119.5 |
| C4-C6-N23 | 117.6 |
| C7-C6-N23 | 122.9 |
| C6-C7-C8 | 119.5 |
| C7-C8-C9 | 117.9 |
| C8-C9-N10 | 124.7 |
| C8-C9-C22 | 118.3 |
| N10-C9-C22 | 117.1 |
| C9-N10-C11 | 128.2 |

### CCC(=O)[C@]1(CN)CO[C@H]2CCC[C@@H](OCN)[C@@H]2[C@]1(C)OC

| bond | length (Å) |
| --- | --- |
| C1-C2 | 1.517 |
| C2-C3 | 1.512 |
| C3=O4 | 1.214 |
| C3-C5 | 1.539 |
| C5-C6 | 1.536 |
| C6-N7 | 1.465 |
| C5-C8 | 1.531 |
| C8-O9 | 1.413 |
| O9-C10 | 1.420 |
| C10-C11 | 1.523 |
| C11-C12 | 1.536 |
| C12-C13 | 1.523 |
| C13-C14 | 1.529 |
| C14-O15 | 1.428 |
| O15-C16 | 1.408 |
| C16-N17 | 1.438 |
| C14-C18 | 1.538 |
| C18-C19 | 1.546 |
| C19-C20 | 1.523 |
| C19-O21 | 1.443 |
| O21-C22 | 1.415 |
| C19-C5 | 1.567 |
| C18-C10 | 1.525 |

| angle | value (degrees) |
| --- | --- |
| C1-C2-C3 | 112.9 |
| C2-C3-O4 | 120.5 |
| C2-C3-C5 | 119.3 |
| O4-C3-C5 | 120.2 |
| C3-C5-C6 | 106.8 |
| C3-C5-C8 | 111.1 |
| C3-C5-C19 | 109.4 |
| C6-C5-C8 | 110.0 |
| C6-C5-C19 | 111.7 |
| C8-C5-C19 | 107.8 |
| C5-C6-N7 | 109.9 |
| C5-C8-O9 | 111.0 |
| C8-O9-C10 | 110.6 |
| O9-C10-C11 | 106.9 |